Calculated positions (Å), a relaxed molecule. Atoms in no particular order

12
C2H6O3Si
H 1.976 -1.213 0.259
H -0.049 1.811 0.366
C 0.255 0.895 -0.141
O -1.767 -0.208 0.584
C -0.941 0.022 -0.267
H -2.499 -1.320 -0.676
O -0.993 -0.553 -1.486
H 0.648 1.143 -1.126
O -2.117 -1.446 -1.571
Si 1.606 0.066 0.887
H 2.770 0.969 0.917
H 1.109 -0.165 2.253

Bonds of each atom but hydrogen, with their lengths:
C3: H2 1.090, C5 1.486, H8 1.089, Si10 1.889
O4: C5 1.208
C5: C3 1.486, O4 1.208, O7 1.349
O7: C5 1.349, O9 1.438
O9: H6 0.981, O7 1.438
Si10: H1 1.472, C3 1.889, H11 1.474, H12 1.472

Double bond: O4=C5

SMILES: O=C(C[SiH3])OO

Atoms in the order of the SMILES: O4, C5, C3, Si10, O7, O9